**Calculated conformers (gas phase, atoms numbered as in the SMILES, hydrogens last, ±0.4 kJ/mol)**

**CO[C@H]1C[C@]1(C)C(=O)c1cc([Si](C)(C)C)ccc1B(O)O**

conformer	shape	relative energy (kJ/mol)
1	C1-O2-C3-C4 83°; C4-C5-C7-O8 24°; C5-C7-C9-C10 22°; C10-C11-Si12-C13 -175°; C17-C18-B19-O20 -102°	0.0
2	C1-O2-C3-C4 86°; C4-C5-C7-O8 -84°; C5-C7-C9-C10 -29°; C10-C11-Si12-C13 -65°; C17-C18-B19-O20 107°	5.7
3	C1-O2-C3-C4 90°; C4-C5-C7-O8 -20°; C5-C7-C9-C10 -85°; C10-C11-Si12-C13 -175°; C17-C18-B19-O20 133°	16.6
4	C1-O2-C3-C4 83°; C4-C5-C7-O8 -97°; C5-C7-C9-C10 -16°; C10-C11-Si12-C13 -5°; C17-C18-B19-O20 98°	17.6

**CO[C@H]1C[C@@]1(C)C(=O)c1cc([Si](C)(C)C)ccc1B(O)O**

conformer	shape	relative energy (kJ/mol)
1	C1-O2-C3-C4 80°; C4-C5-C7-O8 -30°; C5-C7-C9-C10 -23°; C10-C11-Si12-C13 -12°; C17-C18-B19-O20 -72°	0.0
2	C1-O2-C3-C4 -155°; C4-C5-C7-O8 178°; C5-C7-C9-C10 60°; C10-C11-Si12-C13 -55°; C17-C18-B19-O20 150°; hydrogen bond O20-H···O8 1.80 Å	1.0
3	C1-O2-C3-C4 -161°; C4-C5-C7-O8 -13°; C5-C7-C9-C10 -23°; C10-C11-Si12-C13 -66°; C17-C18-B19-O20 -66°	18.2
4	C1-O2-C3-C4 -167°; C4-C5-C7-O8 -18°; C5-C7-C9-C10 -16°; C10-C11-Si12-C13 -169°; C17-C18-B19-O20 -70°	18.3

**CO[C@H]1C[C@]1(C[C@H]1CC[C@H]2CCN[C@@H]2C1)OC(F)(F)F**

conformer	shape	relative energy (kJ/mol)
1	C1-O2-C3-C4 -158°; C4-C5-C6-C7 -86°; C5-C6-C7-C8 64°; C4-C5-O16-C17 -150°; C5-O16-C17-F18 168°	0.0
2	C1-O2-C3-C4 82°; C4-C5-C6-C7 -88°; C5-C6-C7-C8 64°; C4-C5-O16-C17 -149°; C5-O16-C17-F18 48°	2.7
3	C1-O2-C3-C4 -156°; C4-C5-C6-C7 -66°; C5-C6-C7-C8 172°; C4-C5-O16-C17 -130°; C5-O16-C17-F18 79°	2.8
4	C1-O2-C3-C4 -159°; C4-C5-C6-C7 -85°; C5-C6-C7-C8 68°; C4-C5-O16-C17 38°; C5-O16-C17-F18 43°	4.3
5	C1-O2-C3-C4 169°; C4-C5-C6-C7 173°; C5-C6-C7-C8 177°; C4-C5-O16-C17 66°; C5-O16-C17-F18 47°	4.9